# Conformers (calculated, isolated molecules, atoms numbered as in the SMILES, hydrogens last, from a machine-learned potential, ±0.4 kJ/mol)

## C#C[C@@H]1CC[C@@](Cl)(SC)C[C@]1(CC)NC

conformer	shape	energy above the lowest (kJ/mol)
1	C5-C6-S8-C9 -57°; C10-C11-C12-C13 -59°; C10-C11-N14-C15 -179°; C2 on C3 axial; Cl7 on C6 equatorial; S8 on C6 axial; C12 on C11 axial; N14 on C11 equatorial	0.0
2	C5-C6-S8-C9 -60°; C10-C11-C12-C13 71°; C10-C11-N14-C15 62°; C2 on C3 equatorial; Cl7 on C6 axial; S8 on C6 equatorial; C12 on C11 equatorial; N14 on C11 axial	6.4
3	C5-C6-S8-C9 -178°; C10-C11-C12-C13 71°; C10-C11-N14-C15 63°; C2 on C3 equatorial; Cl7 on C6 axial; S8 on C6 equatorial; C12 on C11 equatorial; N14 on C11 axial	6.9
4	C5-C6-S8-C9 -179°; C10-C11-C12-C13 -62°; C10-C11-N14-C15 -178°; C2 on C3 equatorial; Cl7 on C6 axial; S8 on C6 equatorial; C12 on C11 equatorial; N14 on C11 axial	10.2
5	C5-C6-S8-C9 176°; C10-C11-C12-C13 156°; C10-C11-N14-C15 178°; C2 on C3 axial; Cl7 on C6 equatorial; S8 on C6 axial; C12 on C11 axial; N14 on C11 equatorial	12.8

## C#C[C@@H]1CC[C@](Cl)(SC)C[C@@]1(CC)NC

conformer	shape	energy above the lowest (kJ/mol)
1	C5-C6-S8-C9 -179°; C10-C11-C12-C13 -179°; C10-C11-N14-C15 -62°; C2 on C3 axial; Cl7 on C6 axial; S8 on C6 equatorial; C12 on C11 equatorial; N14 on C11 axial	0.0
2	C5-C6-S8-C9 179°; C10-C11-C12-C13 66°; C10-C11-N14-C15 176°; C2 on C3 axial; Cl7 on C6 axial; S8 on C6 equatorial; C12 on C11 equatorial; N14 on C11 axial	4.3
3	C5-C6-S8-C9 57°; C10-C11-C12-C13 66°; C10-C11-N14-C15 176°; C2 on C3 axial; Cl7 on C6 axial; S8 on C6 equatorial; C12 on C11 equatorial; N14 on C11 axial	5.0
4	C5-C6-S8-C9 59°; C10-C11-C12-C13 179°; C10-C11-N14-C15 -63°; C2 on C3 axial; Cl7 on C6 axial; S8 on C6 equatorial; C12 on C11 equatorial; N14 on C11 axial	7.0
5	C5-C6-S8-C9 57°; C10-C11-C12-C13 53°; C10-C11-N14-C15 72°; C2 on C3 equatorial; Cl7 on C6 equatorial; S8 on C6 axial; C12 on C11 axial; N14 on C11 equatorial	9.1